# Electron affinities of radicals (computed, isolated molecules, 298.15 K, from a machine-learned potential, ±2 kJ/mol)

radical: anion | electron affinity (kJ/mol)
CC(=O)NC=C[CH]C(=O)O: CC(=O)NC=C[CH-]C(=O)O | 164.7
[CH2]C(=O)NC=CCN: [CH2-]C(=O)NC=CCN | 175.0
[CH2]C(=O)NC=CCC(=O)O: [CH2-]C(=O)NC=CCC(=O)O | 183.0
CC(=O)[CH]C=COC(C)=O: CC(=O)[CH-]C=COC(C)=O | 187.9
CC(=O)[CH]C=CS: CC(=O)[CH-]C=CS | 189.2
[CH2]C(=O)CC=COC(C)=O: [CH2-]C(=O)CC=COC(C)=O | 197.8
[CH2]C(=O)NC=CCF: [CH2-]C(=O)NC=CCF | 213.1
[CH2]C(=O)NC=CC(=O)O: [CH2-]C(=O)NC=CC(=O)O | 219.3
[CH2]C(=O)OC=CCC(C)=O: [CH2-]C(=O)OC=CCC(C)=O | 237.3
CC(=O)[N]C=CCN: CC(=O)[N-]C=CCN | 239.4
[CH2]C(=O)CC=CS(C)(=O)=O: [CH2-]C(=O)CC=CS(C)(=O)=O | 240.9
[CH2]S(=O)(=O)C=CCC(C)=O: [CH2-]S(=O)(=O)C=CCC(C)=O | 245.2
CC(=O)CC=C[S]: CC(=O)CC=C[S-] | 248.7
[CH2]C(=O)NC=CC(=O)OO: [CH2-]C(=O)NC=CC(=O)OO | 250.2
CC(=O)NC=CC(=O)O[O]: CC(=O)NC=CC(=O)O[O-] | 257.9
CC(=O)[N]C=CCF: CC(=O)[N-]C=CCF | 262.7
CC(=O)[CH]C=CS(C)(=O)=O: CC(=O)[CH-]C=CS(C)(=O)=O | 270.8
CC(=O)[N]C=CCC(=O)O: CC(=O)[N-]C=CCC(=O)O | 271.6
CC(=O)[N]C=CC(=O)OO: CC(=O)[N-]C=CC(=O)OO | 332.2
CC(=O)[N]C=CC(=O)O: CC(=O)[N-]C=CC(=O)O | 346.9
CC(=O)NC=CC([O])=O: CC(=O)NC=CC(=O)[O-] | 381.4